**Computed bonds broken and formed (gas phase, 298.15 K, bond dissociation enthalpies in kJ/mol, ±2 kJ/mol)**

ON=Cc1c[nH]nn1 + hydrogen peroxide, OO -> OC=NO + Oc1c[nH]nn1: ΔH -245.2 kJ/mol
  broken: C-C in ON=Cc1c[nH]nn1 505.7, O-O in hydrogen peroxide, OO 209.5
  formed: C-O in OC=NO 466.2, C-O in Oc1c[nH]nn1 494.2